Reaction energies, computed (isolated molecules, 298.15 K, machine-learned potential, ±2 kJ/mol)

| reaction | type | reaction enthalpy (kJ/mol) | ΔG (kJ/mol) |
| --- | --- | --- | --- |
| CSCC=CO + C=CC=C ⇌ CSCC1CC=CCC1O | Diels-Alder reaction with 1,3-butadiene | -152.7 | -91.5 |
| CSCC=CO + C ⇌ C=CO + CCSC | exchange of groups with methane | 27.6 | 17.8 |
| CSCC=CO + Cl ⇌ CSCCC(O)Cl | addition of hydrogen chloride to the C=C bond | -60.8 | -14.8 |
| CSCC=CO + C ⇌ CC=CO + CSC | exchange of groups with methane | 24.9 | 13.5 |